**Calculated acidities of C=CCC(=O)OCC(C)(C)C (gas phase, 298.15 K, machine-learned potential, ±0.5 kcal/mol)**

{"ion_formed": "C=C[CH-]C(=O)OCC(C)(C)C", "atom": "C", "deprotonation_enthalpy_kcal_per_mol": 353.8}